Relaxed molecules, calculated positions (Å). Atoms in the order of the SMILES, hydrogens last

COC(=O)/C=N\C(=O)CCC(C)=O

| atom | x (Å) | y (Å) | z (Å) |
| --- | --- | --- | --- |
| C1 | -0.318 | 1.427 | -2.390 |
| O2 | -0.744 | 1.384 | -1.017 |
| C3 | -1.921 | 1.941 | -0.767 |
| O4 | -2.619 | 2.509 | -1.566 |
| C5 | -2.318 | 1.802 | 0.678 |
| N6 | -1.872 | 0.959 | 1.509 |
| C7 | -0.933 | -0.042 | 1.202 |
| O8 | -1.276 | -1.095 | 0.720 |
| C9 | 0.469 | 0.249 | 1.673 |
| C10 | 1.347 | -0.979 | 1.513 |
| C11 | 1.559 | -1.328 | 0.050 |
| C12 | 1.533 | -2.783 | -0.311 |
| O13 | 1.755 | -0.456 | -0.770 |
| H14 | -0.228 | 2.461 | -2.712 |
| H15 | -1.048 | 0.915 | -3.012 |
| H16 | 0.638 | 0.919 | -2.402 |
| H17 | -3.093 | 2.495 | 0.988 |
| H18 | 0.854 | 1.076 | 1.076 |
| H19 | 0.425 | 0.583 | 2.710 |
| H20 | 0.918 | -1.830 | 2.039 |
| H21 | 2.334 | -0.786 | 1.939 |
| H22 | 1.804 | -2.920 | -1.353 |
| H23 | 0.525 | -3.158 | -0.131 |
| H24 | 2.211 | -3.343 | 0.333 |

Bonds of each atom but hydrogen, with their lengths:
C1: O2 1.438, H14 1.087, H15 1.087, H16 1.083
O2: C1 1.438, C3 1.326
C3: O2 1.326, O4 1.203, C5 1.505
O4: C3 1.203
C5: C3 1.505, N6 1.265, H17 1.085
N6: C5 1.265, C7 1.406
C7: N6 1.406, O8 1.208, C9 1.507
O8: C7 1.208
C9: C7 1.507, C10 1.518, H18 1.090, H19 1.090
C10: C9 1.518, C11 1.519, H20 1.089, H21 1.092
C11: C10 1.519, C12 1.499, O13 1.213
C12: C11 1.499, H22 1.085, H23 1.090, H24 1.090
O13: C11 1.213

Double bonds: C3=O4, C5=N6, C7=O8, C11=O13

C5=N6 Z: C3 and C7 on the same side

OCC[C@H]1CC[C@H](Cl)C1

| atom | x (Å) | y (Å) | z (Å) |
| --- | --- | --- | --- |
| O1 | -2.761 | -1.283 | -1.016 |
| C2 | -1.437 | -1.648 | -1.376 |
| C3 | -0.459 | -1.545 | -0.218 |
| C4 | -0.268 | -0.127 | 0.302 |
| C5 | 0.719 | -0.042 | 1.495 |
| C6 | 1.698 | 1.100 | 1.167 |
| C7 | 1.008 | 1.906 | 0.078 |
| Cl8 | -0.208 | 3.018 | 0.809 |
| C9 | 0.300 | 0.844 | -0.744 |
| H10 | -2.769 | -0.348 | -0.801 |
| H11 | -1.090 | -1.047 | -2.223 |
| H12 | -1.504 | -2.680 | -1.715 |
| H13 | -0.812 | -2.187 | 0.592 |
| H14 | 0.510 | -1.939 | -0.546 |
| H15 | -1.232 | 0.258 | 0.638 |
| H16 | 1.251 | -0.983 | 1.626 |
| H17 | 0.182 | 0.158 | 2.420 |
| H18 | 1.966 | 1.706 | 2.029 |
| H19 | 2.620 | 0.700 | 0.741 |
| H20 | 1.675 | 2.544 | -0.493 |
| H21 | -0.446 | 1.261 | -1.418 |
| H22 | 1.058 | 0.334 | -1.348 |

Bonds of each atom but hydrogen, with their lengths:
O1: C2 1.420, H10 0.959
C2: O1 1.420, C3 1.519, H11 1.095, H12 1.088
C3: C2 1.519, C4 1.522, H13 1.092, H14 1.096
C4: C3 1.522, C5 1.551, C9 1.536, H15 1.091
C5: C4 1.551, C6 1.540, H16 1.089, H17 1.088
C6: C5 1.540, C7 1.520, H18 1.087, H19 1.092
C7: C6 1.520, Cl8 1.803, C9 1.518, H20 1.085
Cl8: C7 1.803
C9: C4 1.536, C7 1.518, H21 1.088, H22 1.095

C7 [C@H]: H20, Cl8, C9 anticlockwise seen from C6

CC#CCSC(=O)CC#N

| atom | x (Å) | y (Å) | z (Å) |
| --- | --- | --- | --- |
| C1 | -3.477 | 2.707 | -0.652 |
| C2 | -2.473 | 1.767 | -0.165 |
| C3 | -1.651 | 0.990 | 0.251 |
| C4 | -0.648 | 0.056 | 0.736 |
| S5 | 0.633 | -0.144 | -0.540 |
| C6 | 1.653 | -1.296 | 0.327 |
| O7 | 1.412 | -1.706 | 1.432 |
| C8 | 2.874 | -1.712 | -0.488 |
| C9 | 3.729 | -2.645 | 0.237 |
| N10 | 4.421 | -3.385 | 0.792 |
| H11 | -3.752 | 3.413 | 0.129 |
| H12 | -3.092 | 3.270 | -1.499 |
| H13 | -4.375 | 2.181 | -0.972 |
| H14 | -0.166 | 0.415 | 1.642 |
| H15 | -1.073 | -0.924 | 0.939 |
| H16 | 2.539 | -2.168 | -1.419 |
| H17 | 3.445 | -0.821 | -0.751 |

Bonds of each atom but hydrogen, with their lengths:
C1: C2 1.459, H11 1.088, H12 1.087, H13 1.089
C2: C1 1.459, C3 1.205
C3: C2 1.205, C4 1.454
C4: C3 1.454, S5 1.819, H14 1.087, H15 1.087
S5: C4 1.819, C6 1.766
C6: S5 1.766, O7 1.203, C8 1.526
O7: C6 1.203
C8: C6 1.526, C9 1.458, H16 1.089, H17 1.090
C9: C8 1.458, N10 1.155
N10: C9 1.155

Double bond: C6=O7
Triple bonds: C2#C3, C9#N10